Computed isomers (gas phase, 298.15 K, machine-learned potential, ±0.2 kcal/mol):

C11H14O2

| isomer | relative enthalpy (kcal/mol) |
| --- | --- |
| CC#C[C@@H]1CC[C@H](CC(C)=O)C1=O | 0.8 |
| CC#C[C@@H]1CC[C@@H](CC(C)=O)C1=O | 0.0 |

C6H13NO2

| isomer | relative enthalpy (kcal/mol) |
| --- | --- |
| CO[C@@H]1[C@H](N)[C@H]1CCO | 2.1 |
| CO[C@@H]1[C@H](N)[C@@H]1CCO | 1.1 |
| CO[C@@H]1[C@@H](N)[C@H]1CCO | 0.4 |
| CO[C@@H]1[C@@H](N)[C@@H]1CCO | 0.0 |

C3H6FNO

| isomer | relative enthalpy (kcal/mol) |
| --- | --- |
| FN1CCCO1 | 84.7 |
| CN(C=O)CF | 9.9 |
| NCCC(=O)F | 2.9 |
| CC(=O)NCF | 0.0 |